# Calculated enthalpies of homolysis (gas phase, 298.15 K, ±2 kJ/mol)

## COCNC(=O)OCC=O

{"bond": "C-O", "radicals_formed": "methyl radical ([CH3]) + [O]CNC(=O)OCC=O", "enthalpy_of_homolysis_kj_per_mol": 358}
{"bond": "C-O", "radicals_formed": "methoxy radical (C[O]) + [CH2]NC(=O)OCC=O", "enthalpy_of_homolysis_kj_per_mol": 354}
{"bond": "C-N", "radicals_formed": "[CH2]OC + [NH]C(=O)OCC=O", "enthalpy_of_homolysis_kj_per_mol": 411}
{"bond": "C-N", "radicals_formed": "COC[NH] + O=[C]OCC=O", "enthalpy_of_homolysis_kj_per_mol": 441}
{"bond": "C-O", "radicals_formed": "COCN[C]=O + [O]CC=O", "enthalpy_of_homolysis_kj_per_mol": 421}
{"bond": "C-O", "radicals_formed": "COCNC([O])=O + [CH2]C=O", "enthalpy_of_homolysis_kj_per_mol": 340}
{"bond": "C-C", "radicals_formed": "[CH2]OC(=O)NCOC + formyl radical ([CH]=O)", "enthalpy_of_homolysis_kj_per_mol": 342}
{"bond": "C-H", "radicals_formed": "[CH2]OCNC(=O)OCC=O + hydrogen atom ([H])", "enthalpy_of_homolysis_kj_per_mol": 409}
{"bond": "C-H", "radicals_formed": "CO[CH]NC(=O)OCC=O + hydrogen atom ([H])", "enthalpy_of_homolysis_kj_per_mol": 404}
{"bond": "N-H", "radicals_formed": "COC[N]C(=O)OCC=O + hydrogen atom ([H])", "enthalpy_of_homolysis_kj_per_mol": 460}
{"bond": "C-H", "radicals_formed": "COCNC(=O)O[CH]C=O + hydrogen atom ([H])", "enthalpy_of_homolysis_kj_per_mol": 371}
{"bond": "C-H", "radicals_formed": "COCNC(=O)OC[C]=O + hydrogen atom ([H])", "enthalpy_of_homolysis_kj_per_mol": 376}

## COCNC(=O)OCCl

{"bond": "C-O", "radicals_formed": "methyl radical ([CH3]) + [O]CNC(=O)OCCl", "enthalpy_of_homolysis_kj_per_mol": 357}
{"bond": "C-O", "radicals_formed": "methoxy radical (C[O]) + [CH2]NC(=O)OCCl", "enthalpy_of_homolysis_kj_per_mol": 357}
{"bond": "C-N", "radicals_formed": "[CH2]OC + [NH]C(=O)OCCl", "enthalpy_of_homolysis_kj_per_mol": 412}
{"bond": "C-N", "radicals_formed": "COC[NH] + O=[C]OCCl", "enthalpy_of_homolysis_kj_per_mol": 437}
{"bond": "C-O", "radicals_formed": "COCN[C]=O + [O]CCl", "enthalpy_of_homolysis_kj_per_mol": 406}
{"bond": "C-O", "radicals_formed": "COCNC([O])=O + [CH2]Cl", "enthalpy_of_homolysis_kj_per_mol": 365}
{"bond": "C-Cl", "radicals_formed": "[CH2]OC(=O)NCOC + chlorine atom ([Cl])", "enthalpy_of_homolysis_kj_per_mol": 348}
{"bond": "C-H", "radicals_formed": "[CH2]OCNC(=O)OCCl + hydrogen atom ([H])", "enthalpy_of_homolysis_kj_per_mol": 407}
{"bond": "C-H", "radicals_formed": "CO[CH]NC(=O)OCCl + hydrogen atom ([H])", "enthalpy_of_homolysis_kj_per_mol": 407}
{"bond": "N-H", "radicals_formed": "COC[N]C(=O)OCCl + hydrogen atom ([H])", "enthalpy_of_homolysis_kj_per_mol": 464}
{"bond": "C-H", "radicals_formed": "COCNC(=O)O[CH]Cl + hydrogen atom ([H])", "enthalpy_of_homolysis_kj_per_mol": 421}

## COCNC(=O)OCF

{"bond": "C-O", "radicals_formed": "methyl radical ([CH3]) + [O]CNC(=O)OCF", "enthalpy_of_homolysis_kj_per_mol": 355}
{"bond": "C-O", "radicals_formed": "methoxy radical (C[O]) + [CH2]NC(=O)OCF", "enthalpy_of_homolysis_kj_per_mol": 350}
{"bond": "C-N", "radicals_formed": "[CH2]OC + [NH]C(=O)OCF", "enthalpy_of_homolysis_kj_per_mol": 411}
{"bond": "C-N", "radicals_formed": "COC[NH] + O=[C]OCF", "enthalpy_of_homolysis_kj_per_mol": 434}
{"bond": "C-O", "radicals_formed": "COCN[C]=O + [O]CF", "enthalpy_of_homolysis_kj_per_mol": 398}
{"bond": "C-O", "radicals_formed": "COCNC([O])=O + [CH2]F", "enthalpy_of_homolysis_kj_per_mol": 397}
{"bond": "C-F", "radicals_formed": "[CH2]OC(=O)NCOC + fluorine atom ([F])", "enthalpy_of_homolysis_kj_per_mol": 484}
{"bond": "C-H", "radicals_formed": "[CH2]OCNC(=O)OCF + hydrogen atom ([H])", "enthalpy_of_homolysis_kj_per_mol": 406}
{"bond": "C-H", "radicals_formed": "CO[CH]NC(=O)OCF + hydrogen atom ([H])", "enthalpy_of_homolysis_kj_per_mol": 400}
{"bond": "N-H", "radicals_formed": "COC[N]C(=O)OCF + hydrogen atom ([H])", "enthalpy_of_homolysis_kj_per_mol": 462}
{"bond": "C-H", "radicals_formed": "COCNC(=O)O[CH]F + hydrogen atom ([H])", "enthalpy_of_homolysis_kj_per_mol": 427}